# Conformers, calculated (isolated molecules, atoms numbered as in the SMILES, hydrogens last, ±0.1 kcal/mol)

## C=C[C@H]1[C@H](C(C)(C)C)[C@H](O)[C@H](N)O[C@]1(NN)B(O)O

conformer	shape	ΔE (kcal/mol)
1	C1-C2-C3-C4 131°; C3-C4-C5-C6 -163°; C4-C9-O10-H35 -154°; C9-C11-N12-H37 -165°; O13-C14-N15-N16 -71°; C2 on C3 equatorial; C5 on C4 equatorial; O10 on C9 axial; N12 on C11 equatorial; N15 on C14 axial; B17 on C14 equatorial; hydrogen bond O10-H···N12 2.09 Å; hydrogen bond O18-H···O13 2.20 Å	0.00
2	C1-C2-C3-C4 132°; C3-C4-C5-C6 -163°; C4-C9-O10-H35 169°; C9-C11-N12-H37 64°; O13-C14-N15-N16 -65°; C2 on C3 equatorial; C5 on C4 equatorial; O10 on C9 axial; N12 on C11 equatorial; N15 on C14 axial; B17 on C14 equatorial; hydrogen bond O18-H···O13 2.25 Å	3.58
3	C1-C2-C3-C4 -52°; C3-C4-C5-C6 -154°; C4-C9-O10-H35 -79°; C9-C11-N12-H37 -170°; O13-C14-N15-N16 -53°; C2 on C3 equatorial; C5 on C4 equatorial; O10 on C9 axial; N12 on C11 equatorial; N15 on C14 axial; B17 on C14 equatorial; hydrogen bond O10-H···O13 2.26 Å	3.64
4	C1-C2-C3-C4 134°; C3-C4-C5-C6 -163°; C4-C9-O10-H35 172°; C9-C11-N12-H37 -82°; O13-C14-N15-N16 -61°; C2 on C3 equatorial; C5 on C4 equatorial; O10 on C9 axial; N12 on C11 equatorial; N15 on C14 axial; B17 on C14 equatorial; hydrogen bond N16-H···O19 2.22 Å	5.29
5	C1-C2-C3-C4 135°; C3-C4-C5-C6 81°; C4-C9-O10-H35 -79°; C9-C11-N12-H37 -25°; O13-C14-N15-N16 -60°; C2 on C3 equatorial; C5 on C4 equatorial; O10 on C9 axial; N12 on C11 equatorial; N15 on C14 axial; B17 on C14 equatorial; hydrogen bond O10-H···O13 2.28 Å	8.71

## C=C[C@H]1[C@H](C(C)(C)C)[C@H](O)[C@H](N)O[C@@]1(NN)B(O)O

conformer	shape	ΔE (kcal/mol)
1	C1-C2-C3-C4 133°; C3-C4-C5-C6 -162°; C4-C9-O10-H35 -152°; C9-C11-N12-H37 -165°; O13-C14-N15-N16 -65°; C2 on C3 equatorial; C5 on C4 equatorial; O10 on C9 axial; N12 on C11 equatorial; N15 on C14 equatorial; B17 on C14 axial; hydrogen bond O10-H···N12 2.10 Å	0.00
2	C1-C2-C3-C4 126°; C3-C4-C5-C6 -42°; C4-C9-O10-H35 -152°; C9-C11-N12-H37 75°; O13-C14-N15-N16 -64°; C2 on C3 equatorial; C5 on C4 equatorial; O10 on C9 axial; N12 on C11 equatorial; N15 on C14 equatorial; B17 on C14 axial; hydrogen bond O10-H···N12 2.12 Å; hydrogen bond O18-H···O13 2.28 Å	2.44
3	C1-C2-C3-C4 -47°; C3-C4-C5-C6 87°; C4-C9-O10-H35 175°; C9-C11-N12-H37 -63°; O13-C14-N15-N16 61°; C2 on C3 equatorial; C5 on C4 equatorial; O10 on C9 axial; N12 on C11 equatorial; N15 on C14 equatorial; B17 on C14 axial	3.12
4	C1-C2-C3-C4 121°; C3-C4-C5-C6 -43°; C4-C9-O10-H35 -153°; C9-C11-N12-H37 77°; O13-C14-N15-N16 -60°; C2 on C3 equatorial; C5 on C4 equatorial; O10 on C9 axial; N12 on C11 equatorial; N15 on C14 equatorial; B17 on C14 axial; hydrogen bond O10-H···N12 2.11 Å	3.99
5	C1-C2-C3-C4 -60°; C3-C4-C5-C6 -36°; C4-C9-O10-H35 174°; C9-C11-N12-H37 -85°; O13-C14-N15-N16 162°; C2 on C3 equatorial; C5 on C4 equatorial; O10 on C9 axial; N12 on C11 equatorial; N15 on C14 equatorial; B17 on C14 axial	5.17

## C=C[C@H]1[C@H](C(C)(C)C)[C@H](O)[C@@H](N)O[C@]1(NN)B(O)O

conformer	shape	ΔE (kcal/mol)
1	C1-C2-C3-C4 132°; C3-C4-C5-C6 -41°; C4-C9-O10-H35 -80°; C9-C11-N12-H37 -168°; O13-C14-N15-N16 -70°; C2 on C3 equatorial; C5 on C4 equatorial; O10 on C9 axial; N12 on C11 axial; N15 on C14 axial; B17 on C14 equatorial; hydrogen bond O18-H···O13 2.10 Å	0.00
2	C1-C2-C3-C4 127°; C3-C4-C5-C6 -48°; C4-C9-O10-H35 -172°; C9-C11-N12-H37 -173°; O13-C14-N15-N16 51°	1.51
3	C1-C2-C3-C4 113°; C3-C4-C5-C6 -57°; C4-C9-O10-H35 -176°; C9-C11-N12-H37 68°; O13-C14-N15-N16 -180°; hydrogen bond O18-H···O13 2.22 Å	6.59
4	C1-C2-C3-C4 -54°; C3-C4-C5-C6 177°; C4-C9-O10-H35 -162°; C9-C11-N12-H37 -74°; O13-C14-N15-N16 173°; hydrogen bond O18-H···O13 2.27 Å	8.40
5	C1-C2-C3-C4 -18°; C3-C4-C5-C6 64°; C4-C9-O10-H35 -167°; C9-C11-N12-H37 -53°; O13-C14-N15-N16 -178°	11.52

## C=C[C@H]1[C@@H](C(C)(C)C)C[C@@H]1[Si](C)(C)CF

conformer	shape	ΔE (kcal/mol)
1	C1-C2-C3-C4 130°; C3-C4-C5-C6 62°; C9-C10-Si11-C12 69°; C10-Si11-C14-F15 180°	0.00
2	C1-C2-C3-C4 -116°; C3-C4-C5-C6 53°; C9-C10-Si11-C12 174°; C10-Si11-C14-F15 54°	0.75
3	C1-C2-C3-C4 -116°; C3-C4-C5-C6 173°; C9-C10-Si11-C12 72°; C10-Si11-C14-F15 -59°	0.97
4	C1-C2-C3-C4 125°; C3-C4-C5-C6 -69°; C9-C10-Si11-C12 -54°; C10-Si11-C14-F15 -179°	0.98
5	C1-C2-C3-C4 -107°; C3-C4-C5-C6 -61°; C9-C10-Si11-C12 -168°; C10-Si11-C14-F15 179°	1.55

## C=C[C@H]1[C@H]([C@H](C)c2cc([Si](C)(C)C)cc3ccccc23)C[C@H]2O[C@@H]12

conformer	shape	ΔE (kcal/mol)
1	C1-C2-C3-C4 -100°; C3-C4-C5-C6 -179°; C4-C5-C7-C8 66°; C8-C9-Si10-C11 -20°	0.00
2	C1-C2-C3-C4 -107°; C3-C4-C5-C6 -58°; C4-C5-C7-C8 100°; C8-C9-Si10-C11 180°	0.30
3	C1-C2-C3-C4 -104°; C3-C4-C5-C6 -176°; C4-C5-C7-C8 -113°; C8-C9-Si10-C11 -68°	0.67
4	C1-C2-C3-C4 -102°; C3-C4-C5-C6 -176°; C4-C5-C7-C8 -114°; C8-C9-Si10-C11 130°	1.11
5	C1-C2-C3-C4 -95°; C3-C4-C5-C6 72°; C4-C5-C7-C8 82°; C8-C9-Si10-C11 -169°	1.56

## C=C[C@H]1[C@H]([C@@H](C)c2cc([Si](C)(C)C)cc3ccccc23)C[C@@H]2O[C@H]12

conformer	shape	ΔE (kcal/mol)
1	C1-C2-C3-C4 -102°; C3-C4-C5-C6 68°; C4-C5-C7-C8 -72°; C8-C9-Si10-C11 -178°	0.00
2	C1-C2-C3-C4 -7°; C3-C4-C5-C6 67°; C4-C5-C7-C8 -73°; C8-C9-Si10-C11 -52°	0.52
3	C1-C2-C3-C4 -103°; C3-C4-C5-C6 65°; C4-C5-C7-C8 -37°; C8-C9-Si10-C11 -61°	0.77
4	C1-C2-C3-C4 125°; C3-C4-C5-C6 76°; C4-C5-C7-C8 117°; C8-C9-Si10-C11 -60°	1.05
5	C1-C2-C3-C4 -107°; C3-C4-C5-C6 -63°; C4-C5-C7-C8 -102°; C8-C9-Si10-C11 -68°	1.53